Calculated conformers of CC(C)(C)C[C@@](O)(Br)C#N (gas phase, atoms numbered as in the SMILES, hydrogens last, machine-learned potential, ±0.4 kJ/mol):

conformer: shape | energy above the lowest (kJ/mol)
1: C1-C2-C5-C6 48°; C2-C5-C6-O7 54°; C5-C6-O7-H22 180° | 0.00
2: C1-C2-C5-C6 -77°; C2-C5-C6-O7 161°; C5-C6-O7-H22 176° | 6.40
3: C1-C2-C5-C6 75°; C2-C5-C6-O7 -42°; C5-C6-O7-H22 -174° | 7.43
4: C1-C2-C5-C6 165°; C2-C5-C6-O7 166°; C5-C6-O7-H22 -55° | 23.93
5: C1-C2-C5-C6 74°; C2-C5-C6-O7 -39°; C5-C6-O7-H22 -79° | 25.28